Calculated reaction thermochemistry (isolated molecules, 298.15 K, from a machine-learned potential, ±0.04 eV):

| reaction | type | heat of reaction (eV) | Gibbs energy of reaction (eV) |
| --- | --- | --- | --- |
| O=C(O)c1nc2ccc(C(F)(F)F)cc2[nH]1 + O[N+](=O)[O-] ⇌ O=C(O)c1nc2c([N+](=O)[O-])cc(C(F)(F)F)cc2[nH]1 + O | nitration of the aromatic ring with nitric acid | -1.000 | -0.939 |
| O=C(O)c1nc2ccc(C(F)(F)F)cc2[nH]1 + ClCl ⇌ O=C(O)c1nc2ccc(C(F)(F)F)c(Cl)c2[nH]1 + Cl | chlorination of the aromatic ring | -1.110 | -1.078 |